Calculated bond strengths (isolated molecules, 298.15 K, some bonds left out, machine-learned potential, ±0.02 eV):

N#CN1CCC(S)CC1

| bond | radicals formed | bond dissociation enthalpy (eV) |
| --- | --- | --- |
| C-N | [C]#N + SC1CC[N]CC1 | 4.807 |
| C-H | N#CN1C[CH]C(S)CC1 + hydrogen atom, [H] | 4.354 |
| C-H | N#CN1[CH]CC(S)CC1 + hydrogen atom, [H] | 4.106 |
| C-H | N#CN1CC[C](S)CC1 + hydrogen atom, [H] | 4.056 |
| S-H | N#CN1CCC([S])CC1 + hydrogen atom, [H] | 3.814 |
| C-S | N#CN1CC[CH]CC1 + sulfanyl radical, [SH] | 3.224 |

N#CN1CCCCC1

| bond | radicals formed | bond dissociation enthalpy (eV) |
| --- | --- | --- |
| C-N | [C]#N + C1CC[N]CC1 | 4.827 |
| C-H | N#CN1C[CH]CCC1 + hydrogen atom, [H] | 4.363 |
| C-H | N#CN1CC[CH]CC1 + hydrogen atom, [H] | 4.309 |
| C-H | N#CN1[CH]CCCC1 + hydrogen atom, [H] | 4.106 |

NC(=O)C1CCN(C(=O)O)CC1

| bond | radicals formed | bond dissociation enthalpy (eV) |
| --- | --- | --- |
| N-H | [NH]C(=O)C1CCN(C(=O)O)CC1 + hydrogen atom, [H] | 4.864 |
| O-H | NC(=O)C1CCN(C([O])=O)CC1 + hydrogen atom, [H] | 4.679 |
| C-O | NC(=O)C1CCN([C]=O)CC1 + hydroxyl radical, [OH] | 4.670 |
| C-H | NC(=O)C1[CH]CN(C(=O)O)CC1 + hydrogen atom, [H] | 4.346 |
| C-N | amino radical, [NH2] + O=[C]C1CCN(C(=O)O)CC1 | 4.270 |
| C-N | NC(=O)C1CC[N]CC1 + O=[C]O | 4.229 |
| C-H | NC(=O)C1C[CH]N(C(=O)O)CC1 + hydrogen atom, [H] | 4.050 |
| C-H | NC(=O)[C]1CCN(C(=O)O)CC1 + hydrogen atom, [H] | 3.989 |
| C-C | N[C]=O + O=C(O)N1CC[CH]CC1 | 3.716 |

NC(=O)C1CCN(C(N)=O)CC1

| bond | radicals formed | bond dissociation enthalpy (eV) |
| --- | --- | --- |
| N-H | [NH]C(=O)C1CCN(C(N)=O)CC1 + hydrogen atom, [H] | 4.826 |
| N-H | [NH]C(=O)N1CCC(C(N)=O)CC1 + hydrogen atom, [H] | 4.612 |
| C-H | NC(=O)C1[CH]CN(C(N)=O)CC1 + hydrogen atom, [H] | 4.364 |
| C-N | amino radical, [NH2] + NC(=O)N1CCC([C]=O)CC1 | 4.256 |
| C-N | NC(=O)C1CCN([C]=O)CC1 + amino radical, [NH2] | 4.096 |
| C-H | NC(=O)C1C[CH]N(C(N)=O)CC1 + hydrogen atom, [H] | 3.962 |
| C-H | NC(=O)[C]1CCN(C(N)=O)CC1 + hydrogen atom, [H] | 3.956 |
| C-N | NC(=O)C1CC[N]CC1 + N[C]=O | 3.882 |
| C-C | N[C]=O + NC(=O)N1CC[CH]CC1 | 3.711 |

NC(=O)C1CCN(Cc2ccccc2)CC1

| bond | radicals formed | bond dissociation enthalpy (eV) |
| --- | --- | --- |
| C-H | NC(=O)C1CCN(Cc2cc[c]cc2)CC1 + hydrogen atom, [H] | 4.889 |
| C-H | NC(=O)C1CCN(Cc2[c]cccc2)CC1 + hydrogen atom, [H] | 4.881 |
| C-H | NC(=O)C1CCN(Cc2c[c]ccc2)CC1 + hydrogen atom, [H] | 4.878 |
| N-H | [NH]C(=O)C1CCN(Cc2ccccc2)CC1 + hydrogen atom, [H] | 4.832 |
| C-H | NC(=O)C1[CH]CN(Cc2ccccc2)CC1 + hydrogen atom, [H] | 4.393 |
| C-N | amino radical, [NH2] + O=[C]C1CCN(Cc2ccccc2)CC1 | 4.256 |
| C-C | [CH2]N1CCC(C(N)=O)CC1 + phenyl radical, [c]1ccccc1 | 4.186 |
| C-H | NC(=O)[C]1CCN(Cc2ccccc2)CC1 + hydrogen atom, [H] | 4.003 |
| C-H | NC(=O)C1C[CH]N(Cc2ccccc2)CC1 + hydrogen atom, [H] | 3.989 |
| C-C | N[C]=O + [CH]1CCN(Cc2ccccc2)CC1 | 3.742 |
| C-H | NC(=O)C1CCN([CH]c2ccccc2)CC1 + hydrogen atom, [H] | 3.666 |
| C-N | NC(=O)C1CC[N]CC1 + benzyl radical, [CH2]c1ccccc1 | 3.042 |

NC(=O)C1CCN(Cl)CC1

| bond | radicals formed | bond dissociation enthalpy (eV) |
| --- | --- | --- |
| N-H | [NH]C(=O)C1CCN(Cl)CC1 + hydrogen atom, [H] | 4.852 |
| C-H | NC(=O)C1[CH]CN(Cl)CC1 + hydrogen atom, [H] | 4.361 |
| C-N | amino radical, [NH2] + O=[C]C1CCN(Cl)CC1 | 4.277 |
| C-H | NC(=O)[C]1CCN(Cl)CC1 + hydrogen atom, [H] | 4.018 |
| C-C | N[C]=O + ClN1CC[CH]CC1 | 3.732 |
| Cl-N | NC(=O)C1CC[N]CC1 + chlorine atom, [Cl] | 2.580 |